Calculated isomers (isolated molecules, 298.15 K):

C15H15NO2 (±0.8 kcal/mol)

isomer: relative enthalpy (kcal/mol)
- COC(=O)c1c(N)cccc1Cc1ccccc1: 0.0
- CC(=O)NCOc1cccc(-c2ccccc2)c1: 3.2
- NC(=O)c1cccc(OCCc2ccccc2)c1: 3.5
- NC(=O)COc1cccc(Cc2ccccc2)c1: 4.4
- COc1ccc(-c2cccc(NC(C)=O)c2)cc1: 6.2
- COC(=O)c1cccc(-c2ccccc2)c1CN: 6.4
- COc1ccc(-c2ccc(NC(C)=O)cc2)cc1: 6.5
- COc1cccc(Cc2ccccc2)c1C(N)=O: 6.5
- CC(=O)Nc1cccc(OCc2ccccc2)c1: 7.7
- CC(=O)Oc1cccc(NCc2ccccc2)c1: 8.6
- CC(C)c1cc(-c2ccccc2)cc([N+](=O)[O-])c1: 63.7
- CC[C@H](c1ccccc1)c1ccc([N+](=O)[O-])cc1: 68.4

C3H4N2OS (±0.3 kcal/mol)

- NC(=O)CN=C=S: 0.0
- [N-]=[N+]=CC(=O)CS: 40.0

C8H9NO3S (±0.6 kcal/mol)

- C[S@](=O)c1cccnc1CC(=O)O: 0.0
- NC(=O)COC(=S)Cc1ccco1: 7.0
- CC(=O)c1ccncc1S(C)(=O)=O: 8.9
- CC(=O)O[C@H](Cc1cccs1)N=O: 42.1
- CSc1cccc(OC[N+](=O)[O-])c1: 66.9

C6H12N2O (±0.19 kcal/mol)

- CC/C=N/C(=O)CCN: 0.0
- CC/C=N\C(=O)CCN: 1.4

C14H17BN2O3S (±0.3 kcal/mol)

- OB(O)[C@H]1NCCc2ncsc2[C@H]1[C@@H](O)c1ccccc1: 0.0
- OB(O)[C@H]1NCCc2ncsc2[C@H]1[C@H](O)c1ccccc1: 0.6
- OB(O)[C@H]1NCCc2ncsc2[C@@H]1[C@H](O)c1ccccc1: 5.8
- OB(O)[C@H]1NCCc2ncsc2[C@@H]1[C@@H](O)c1ccccc1: 7.4

C10H9N7O5S (±0.3 kcal/mol)

- COC(=O)S[C@]1(/C=N/c2nc(C)no2)Oc2nn(C(N)=O)nc21: 0.0
- COC(=O)S[C@]1(/C=N\c2nc(C)no2)Oc2nn(C(N)=O)nc21: 2.3